## Reaction thermochemistry (calculated, isolated molecules, 298.15 K, machine-learned potential, ±0.7 kcal/mol)

reaction: heat of reaction (kcal/mol)
CP(C)c1csnn1 + ClCl (chlorine) ⇌ CP(C)c1nnsc1Cl + Cl (hydrogen chloride): -22.7
CP(C)c1csnn1 + O[N+](=O)[O-] (nitric acid) ⇌ CP(C)c1nnsc1[N+](=O)[O-] + O (water): -19.6
CP(C)c1nccnn1 + O[N+](=O)[O-] (nitric acid) ⇌ CP(C)c1ncc([N+](=O)[O-])nn1 + O (water): -24.0
CP(C)c1nccnn1 + O[N+](=O)[O-] (nitric acid) ⇌ CP(C)c1nncc([N+](=O)[O-])n1 + O (water): -25.0
CP(C)c1ncco1 + O[N+](=O)[O-] (nitric acid) ⇌ CP(C)c1nc([N+](=O)[O-])co1 + O (water): -25.2
CP(C)c1ncco1 + ClCl (chlorine) ⇌ CP(C)c1nc(Cl)co1 + Cl (hydrogen chloride): -26.6
CP(C)c1nccs1 + O[N+](=O)[O-] (nitric acid) ⇌ CP(C)c1nc([N+](=O)[O-])cs1 + O (water): -26.6
CP(C)c1nccs1 + ClCl (chlorine) ⇌ CP(C)c1ncc(Cl)s1 + Cl (hydrogen chloride): -24.3